# Computed proton affinities (gas phase, 298.15 K, machine-learned potential, ±2 kJ/mol)

## C#CCC(=C=O)CC(C)(C)C

ion formed	atom	proton affinity (kJ/mol)
C#CCC(=C=[OH+])CC(C)(C)C	O	729.7

## C#CCC(=C=O)CN

ion formed	atom	proton affinity (kJ/mol)
C#CCC(=C=O)C[NH3+]	N	925.2
C#CCC(=C=[OH+])CN	O	716.9

## C#CCC(=C=O)Cc1ccncc1

ion formed	atom	proton affinity (kJ/mol)
C#CCC(=C=O)Cc1cc[nH+]cc1	N	943.6
C#CCC(=C=[OH+])Cc1ccncc1	O	712.0

## C#CCC(C)=C=O

ion formed	atom	proton affinity (kJ/mol)
C#CCC(C)=C=[OH+]	O	714.0

## C#CCCC=C=O

ion formed	atom	proton affinity (kJ/mol)
C#CCCC=C=[OH+]	O	693.4

## C=C(C)C(=C=O)CCC(C)=O

ion formed	atom	proton affinity (kJ/mol)
C=C(C)C(=C=O)CCC(C)=[OH+]	O	840.3

## C=C(C)CC(=C=O)c1ccc(OC)cc1

ion formed	atom	proton affinity (kJ/mol)
C=C(C)CC(=C=O)c1ccc([OH+]C)cc1	O	798.3
C=C(C)CC(=C=[OH+])c1ccc(OC)cc1	O	735.4

## C=CCC(=C=O)COC

ion formed	atom	proton affinity (kJ/mol)
C=CCC(=C=O)C[OH+]C	O	842.8
C=CCC(=C=[OH+])COC	O	727.7